# Vibrations, computed (gas phase, harmonic)

## C[S@](=O)C[C@H](CC=O)C(F)F, C6H10F2O2S

Vibrational wavenumbers, cm⁻¹: 39, 60, 77, 96, 141, 151, 196, 196, 211, 250, 270, 328, 377, 401, 461, 536, 632, 685, 703, 748, 809, 840, 901, 947, 955, 970, 1026, 1067, 1096, 1112, 1140, 1161, 1207, 1247, 1260, 1325, 1337, 1374, 1397, 1410, 1420, 1430, 1450, 1458, 1464, 1475, 1775, 2948, 3033, 3044, 3048, 3059, 3076, 3116, 3142, 3151, 3160
Zero-point energy: 100.6 kcal/mol
Entropy at 298.15 K (vibrations below 60 cm^-1 counted as 60): 467.4 J/(mol K)
Rotational constants (GHz): 1.221, 0.624, 0.474

## CC(C)(C)[C@H]1CO[C@H](C(C)(C)C)C1, C12H24O

Vibrational wavenumbers, cm⁻¹: 9, 57, 101, 124, 157, 212, 220, 232, 250, 260, 262, 270, 283, 302, 315, 335, 356, 380, 383, 386, 440, 482, 504, 537, 596, 631, 776, 788, 868, 882, 948, 948, 952, 954, 955, 961, 964, 1001, 1010, 1024, 1034, 1038, 1052, 1078, 1104, 1121, 1133, 1191, 1231, 1253, 1258, 1264, 1271, 1297, 1300, 1314, 1338, 1352, 1367, 1395, 1398, 1401, 1403, 1404, 1407, 1430, 1431, 1482, 1487, 1491, 1492, 1493, 1495, 1501, 1509, 1512, 1514, 1519, 1521, 1525, 1529, 2942, 2996, 3022, 3024, 3024, 3027, 3030, 3036, 3036, 3074, 3096, 3097, 3100, 3100, 3101, 3103, 3103, 3106, 3108, 3114, 3117, 3121, 3124, 3129
Zero-point energy: 214.7 kcal/mol
Entropy at 298.15 K (vibrations below 60 cm^-1 counted as 60): 501.0 J/(mol K)
Rotational constants (GHz): 1.609, 0.425, 0.399

## C=CCC(=O)OC(=O)CC(F)(F)F, C7H7F3O3

Vibrational wavenumbers, cm⁻¹: 24, 38, 63, 77, 94, 122, 132, 224, 237, 263, 336, 348, 402, 428, 523, 535, 543, 578, 599, 651, 723, 763, 810, 880, 918, 943, 962, 965, 982, 1022, 1098, 1133, 1154, 1166, 1232, 1272, 1307, 1316, 1319, 1333, 1429, 1455, 1457, 1473, 1692, 1832, 1864, 3080, 3090, 3134, 3144, 3148, 3162, 3244
Zero-point energy: 86.8 kcal/mol
Entropy at 298.15 K (vibrations below 60 cm^-1 counted as 60): 479.6 J/(mol K)
Rotational constants (GHz): 1.458, 0.466, 0.405

## CN(C)c1c(CC[N+](=O)[O-])ccn1[Si](C)(C)C[Si](C)(C)C, C14H29N3O2Si2

Vibrational wavenumbers, cm⁻¹: 22, 35, 38, 54, 64, 76, 77, 96, 104, 115, 138, 145, 150, 158, 167, 168, 175, 185, 199, 206, 208, 214, 220, 222, 224, 235, 238, 242, 253, 268, 324, 338, 352, 368, 427, 450, 481, 548, 575, 604, 612, 630, 645, 661, 676, 687, 689, 694, 698, 701, 707, 712, 740, 752, 758, 772, 778, 814, 832, 854, 856, 862, 865, 881, 887, 951, 969, 984, 999, 1013, 1057, 1068, 1076, 1094, 1121, 1158, 1184, 1201, 1222, 1244, 1265, 1283, 1285, 1288, 1288, 1296, 1298, 1321, 1347, 1374, 1383, 1396, 1415, 1443, 1454, 1456, 1457, 1458, 1460, 1465, 1466, 1470, 1473, 1476, 1479, 1479, 1482, 1484, 1489, 1500, 1509, 1512, 1528, 1612, 1620, 2973, 3000, 3002, 3022, 3023, 3025, 3028, 3032, 3038, 3055, 3068, 3071, 3091, 3102, 3102, 3104, 3106, 3106, 3107, 3110, 3113, 3124, 3126, 3137, 3138, 3150, 3170, 3229, 3264
Zero-point energy: 262.9 kcal/mol
Entropy at 298.15 K (vibrations below 60 cm^-1 counted as 60): 745.2 J/(mol K)
Rotational constants (GHz): 0.331, 0.222, 0.178